Bond dissociation enthalpies, calculated (isolated molecules, 298.15 K, ±0.5 kcal/mol):

OB(O)COC1CCCSC1:

bond: radicals formed; bond dissociation enthalpy (kcal/mol)
C-O: [CH2]B(O)O + [O]C1CCCSC1; 81.4
C-O: [O]CB(O)O + [CH]1CCCSC1; 84.3
C-H: OB(O)[CH]OC1CCCSC1 + hydrogen atom ([H]); 87.3
C-H: OB(O)COC1CC[CH]SC1 + hydrogen atom ([H]); 93.7
C-H: OB(O)COC1[CH]SCCC1 + hydrogen atom ([H]); 94.7
C-H: OB(O)CO[C]1CCCSC1 + hydrogen atom ([H]); 97.0
C-H: OB(O)COC1C[CH]CSC1 + hydrogen atom ([H]); 98.1
C-B: O[B]O + [CH2]OC1CCCSC1; 99.8
C-H: OB(O)COC1[CH]CCSC1 + hydrogen atom ([H]); 100.1
O-H: [O]B(O)COC1CCCSC1 + hydrogen atom ([H]); 116.4
B-O: hydroxyl radical ([OH]) + O[B]COC1CCCSC1; 150.9

OB(O)Cc1ccsc1:

C-H: OB(O)[CH]c1ccsc1 + hydrogen atom ([H]); 87.4
C-B: O[B]O + [CH2]c1ccsc1; 93.4
C-C: [CH2]B(O)O + [c]1ccsc1; 102.7
O-H: [O]B(O)Cc1ccsc1 + hydrogen atom ([H]); 115.0
C-H: OB(O)Cc1[c]csc1 + hydrogen atom ([H]); 115.2
C-H: OB(O)Cc1c[c]sc1 + hydrogen atom ([H]); 117.6
C-H: OB(O)Cc1[c]scc1 + hydrogen atom ([H]); 118.0
B-O: hydroxyl radical ([OH]) + O[B]Cc1ccsc1; 150.2

OB(O)Cc1cnsc1:

C-H: OB(O)[CH]c1cnsc1 + hydrogen atom ([H]); 86.4
C-B: O[B]O + [CH2]c1cnsc1; 91.7
C-C: [CH2]B(O)O + [c]1cnsc1; 101.3
C-H: OB(O)Cc1[c]nsc1 + hydrogen atom ([H]); 108.4
O-H: [O]B(O)Cc1cnsc1 + hydrogen atom ([H]); 112.5
C-H: OB(O)Cc1[c]snc1 + hydrogen atom ([H]); 116.8
B-O: hydroxyl radical ([OH]) + O[B]Cc1cnsc1; 148.4